A distorted molecule, computed positions (Å), relaxed positions (Å), forces (meV/Å, ±9) and work on the way back, half of force times distance (meV). Atoms in the order of the SMILES, hydrogens last

**CC(=O)N/C=C\C=C\C(N)=O**

atom x y z x0 y0 z0 Fx Fy Fz work
C1 -0.361 -3.362 -2.154 -0.331 -3.397 -2.116 -1261 -42 4263 63
C2 0.865 -2.600 -1.739 0.876 -2.591 -1.713 -4924 2677 2413 16
O3 1.952 -2.912 -1.968 2.010 -2.920 -1.987 4672 -1416 -1223 153
N4 0.564 -1.433 -0.954 0.598 -1.456 -0.981 1396 -836 -457 40
C5 1.665 -0.632 -0.436 1.598 -0.627 -0.501 -2079 -4211 -3088 159
C6 1.424 0.446 0.190 1.397 0.490 0.222 -1047 5389 3622 191
C7 0.054 1.003 0.584 0.105 0.995 0.612 2524 -4766 -3245 38
C8 -0.159 2.025 1.289 -0.096 2.112 1.328 2510 7181 3383 457
C9 -1.498 2.576 1.639 -1.479 2.523 1.673 620 -5671 -1746 126
N10 -1.514 3.604 2.408 -1.568 3.669 2.401 -5684 3492 2413 259
O11 -2.430 1.817 1.347 -2.466 1.894 1.331 -661 1636 189 73
H12 -1.282 -2.780 -1.989 -1.256 -2.826 -2.072 381 -50 -712 36
H13 -0.538 -4.232 -1.423 -0.415 -4.252 -1.446 694 1034 -1061 45
H14 -0.216 -3.734 -3.085 -0.177 -3.771 -3.123 39 -1018 -2784 72
H15 -0.417 -1.217 -0.766 -0.363 -1.235 -0.794 954 2 -49 26
H16 2.628 -0.989 -0.739 2.586 -0.966 -0.768 179 -179 69 -7
H17 2.290 1.039 0.555 2.273 1.044 0.528 -738 -408 -298 9
H18 -0.813 0.480 0.233 -0.796 0.462 0.329 -396 -268 -92 -5
H19 0.760 2.745 1.642 0.735 2.722 1.662 -1974 -1982 -797 39
H20 -2.523 3.969 2.729 -2.477 3.977 2.692 3302 -1220 -1027 90
H21 -0.753 4.121 2.718 -0.756 4.156 2.723 1493 657 224 10

Sum of the work: 1891 meV. Energy above the relaxed shape: 1935 meV